**Calculated bonds broken and formed (isolated molecules, 298.15 K, bond dissociation enthalpies in kJ/mol, ±2 kJ/mol)**

FC(F)(F)OCCC(Cl)CCl + hydrogen chloride (Cl) → ClCC(Cl)CCl + COC(F)(F)F: ΔH 43.4 kJ/mol
  broken: C-C in FC(F)(F)OCCC(Cl)CCl 381.9, Cl-H in hydrogen chloride (Cl) 431.1
  formed: C-Cl in ClCC(Cl)CCl 347.9, C-H in COC(F)(F)F 421.7

NC1CC(=O)N(N)C1 + hydrogen ([H][H]) → NN1CCCC1=O + ammonia (N): ΔH -70.4 kJ/mol
  broken: C-N in NC1CC(=O)N(N)C1 355.2, H-H in hydrogen ([H][H]) 435.4
  formed: C-H in NN1CCCC1=O 412.4, N-H in ammonia (N) 448.6